Computed tautomers (isolated molecules, 298.15 K, ±1.5 kJ/mol)

tautomer A,tautomer B,ΔH (A to B) (kJ/mol),ΔG (A to B) (kJ/mol),B at equilibrium (%)
OC(O)=Cc1cccc(C(F)(F)F)c1,O=C(O)Cc1cccc(C(F)(F)F)c1,-87.3,-87.0,>99
FC(F)(F)c1cnc(C2CC2)[nH]1,FC(F)(F)c1c[nH]c(C2CC2)n1,-7.1,-6.9,94
CNC1N=NC=C1O,CNc1n[nH]cc1O,-99.9,-103.1,>99
CNC1N=NCC1=O,CNc1n[nH]cc1O,-86.9,-87.7,>99
CNC1=NNCC1=O,CNc1n[nH]cc1O,-17.3,-18.7,>99
CNC1=NN=CC1O,CNc1n[nH]cc1O,-64.8,-65.0,>99